# Bond dissociation enthalpies (calculated, isolated molecules, 298.15 K, ±0.5 kcal/mol)

## NCC(=O)CC(N)=O

bond,radicals formed,bond dissociation enthalpy (kcal/mol)
C-H,N[CH]C(=O)CC(N)=O + hydrogen atom ([H]),74.5
C-C,[CH2]N + NC(=O)C[C]=O,78.9
C-N,amino radical ([NH2]) + [CH2]C(=O)CC(N)=O,80.5
C-C,NC[C]=O + [CH2]C(N)=O,81.1
C-C,[CH2]C(=O)CN + N[C]=O,82.6
C-H,NCC(=O)[CH]C(N)=O + hydrogen atom ([H]),91.4
N-H,[NH]CC(=O)CC(N)=O + hydrogen atom ([H]),100.9
C-N,NCC(=O)C[C]=O + amino radical ([NH2]),101.2
N-H,[NH]C(=O)CC(=O)CN + hydrogen atom ([H]),114.4

## O=C(CF)CC(=O)CF

bond,radicals formed,bond dissociation enthalpy (kcal/mol)
C-C,O=[C]CF + [CH2]C(=O)CF,77.7
C-C,O=[C]CC(=O)CF + [CH2]F,83.9
C-H,O=C([CH]F)CC(=O)CF + hydrogen atom ([H]),91.4
C-H,O=C([CH]C(=O)CF)CF + hydrogen atom ([H]),93.2
C-F,[CH2]C(=O)CC(=O)CF + fluorine atom ([F]),104.1

## O=C(CO)CC(=O)CF

bond,radicals formed,bond dissociation enthalpy (kcal/mol)
C-C,[CH2]C(=O)CO + O=[C]CF,78.3
C-C,O=[C]CO + [CH2]C(=O)CF,78.7
C-H,O=C([CH]O)CC(=O)CF + hydrogen atom ([H]),80.8
C-C,O=[C]CC(=O)CF + [CH2]O,82.9
C-C,O=[C]CC(=O)CO + [CH2]F,84.6
C-O,[CH2]C(=O)CC(=O)CF + hydroxyl radical ([OH]),89.7
C-H,O=C([CH]F)CC(=O)CO + hydrogen atom ([H]),91.6
C-H,O=C([CH]C(=O)CF)CO + hydrogen atom ([H]),92.0
C-F,[CH2]C(=O)CC(=O)CO + fluorine atom ([F]),104.2
O-H,[O]CC(=O)CC(=O)CF + hydrogen atom ([H]),107.2

## O=C(O)CC(=O)C1CC1

bond,radicals formed,bond dissociation enthalpy (kcal/mol)
C-C,[CH2]C(=O)O + O=[C]C1CC1,79.7
C-C,O=[C]O + [CH2]C(=O)C1CC1,85.9
C-H,O=C(O)[CH]C(=O)C1CC1 + hydrogen atom ([H]),91.3
C-C,O=[C]CC(=O)O + [CH]1CC1,97.9
C-H,O=C(O)CC(=O)[C]1CC1 + hydrogen atom ([H]),105.7
C-H,O=C(O)CC(=O)C1[CH]C1 + hydrogen atom ([H]),109.9
C-O,O=[C]CC(=O)C1CC1 + hydroxyl radical ([OH]),110.0
O-H,[O]C(=O)CC(=O)C1CC1 + hydrogen atom ([H]),111.1

## O=C(O)CC(=O)Cl

bond,radicals formed,bond dissociation enthalpy (kcal/mol)
C-C,[CH2]C(=O)O + O=[C]Cl,78.7
C-Cl,O=[C]CC(=O)O + chlorine atom ([Cl]),83.2
C-C,O=[C]O + [CH2]C(=O)Cl,84.1
C-H,O=C(O)[CH]C(=O)Cl + hydrogen atom ([H]),94.1
C-O,O=[C]CC(=O)Cl + hydroxyl radical ([OH]),109.3
O-H,[O]C(=O)CC(=O)Cl + hydrogen atom ([H]),111.3

## malonic acid (O=C(O)CC(=O)O)

bond,radicals formed,bond dissociation enthalpy (kcal/mol)
C-C,O=[C]O + [CH2]C(=O)O,86.1
C-H,O=C(O)[CH]C(=O)O + hydrogen atom ([H]),93.3
C-O,O=[C]CC(=O)O + hydroxyl radical ([OH]),109.6
O-H,[O]C(=O)CC(=O)O + hydrogen atom ([H]),111.2

## O=C(S)CC(=O)C1CO1

bond,radicals formed,bond dissociation enthalpy (kcal/mol)
C-C,O=[C]S + [CH2]C(=O)C1CO1,72.9
C-S,O=[C]CC(=O)C1CO1 + sulfanyl radical ([SH]),74.5
C-C,[CH2]C(=O)S + O=[C]C1CO1,79.2
S-H,O=C([S])CC(=O)C1CO1 + hydrogen atom ([H]),88.5
C-C,O=[C]CC(=O)S + [CH]1CO1,90.1
C-H,O=C(S)[CH]C(=O)C1CO1 + hydrogen atom ([H]),94.2
C-H,O=C(S)CC(=O)[C]1CO1 + hydrogen atom ([H]),98.1
C-H,O=C(S)CC(=O)C1[CH]O1 + hydrogen atom ([H]),104.3

## O=CCC(=O)C1CC1

bond,radicals formed,bond dissociation enthalpy (kcal/mol)
C-C,[CH2]C=O + O=[C]C1CC1,75.9
C-C,formyl radical ([CH]=O) + [CH2]C(=O)C1CC1,76.1
C-H,O=[C]CC(=O)C1CC1 + hydrogen atom ([H]),89.3
C-H,O=C[CH]C(=O)C1CC1 + hydrogen atom ([H]),89.4
C-C,O=[C]CC=O + [CH]1CC1,96.4
C-H,O=CCC(=O)[C]1CC1 + hydrogen atom ([H]),105.0
C-H,O=CCC(=O)C1[CH]C1 + hydrogen atom ([H]),109.6